## Conformers of CCO[C@H]1OCC[C@@H](C)[C@@H]1N (calculated, isolated molecules, atoms numbered as in the SMILES, hydrogens last, ±0.1 kcal/mol)

conformer	shape	relative energy (kcal/mol)
1	C1-C2-O3-C4 176°; C2-O3-C4-O5 68°; C8-C10-N11-H27 66°; O3 on C4 equatorial; C9 on C8 equatorial; N11 on C10 equatorial	0.00
2	C1-C2-O3-C4 -179°; C2-O3-C4-O5 67°; C8-C10-N11-H27 -176°; O3 on C4 equatorial; C9 on C8 equatorial; N11 on C10 equatorial	0.26
3	C1-C2-O3-C4 82°; C2-O3-C4-O5 70°; C8-C10-N11-H27 65°; O3 on C4 equatorial; C9 on C8 equatorial; N11 on C10 equatorial	1.08
4	C1-C2-O3-C4 180°; C2-O3-C4-O5 66°; C8-C10-N11-H27 -66°; O3 on C4 axial; C9 on C8 axial; N11 on C10 axial	2.19
5	C1-C2-O3-C4 180°; C2-O3-C4-O5 65°; C8-C10-N11-H27 171°; O3 on C4 axial; C9 on C8 axial; N11 on C10 axial	2.19